## Reaction enthalpies from bond strengths (calculated, gas phase, 298.15 K, bond dissociation enthalpies in kJ/mol, ±2 kJ/mol)

NCCOC(=S)CC(N)=O + C (methane) -> CC(=S)CC(N)=O + NCCO (ethanolamine): ΔH 35 kJ/mol
  broken: C-O in NCCOC(=S)CC(N)=O 401, C-H in C (methane) 438
  formed: C-C in CC(=S)CC(N)=O 358, O-H in NCCO (ethanolamine) 446